Calculated proton affinities of O=CC1CCN(C=O)C1 (gas phase, 298.15 K, machine-learned potential, ±0.5 kcal/mol)

ion formed,atom,proton affinity (kcal/mol)
O=CC1CCN(C=[OH+])C1,O,215.5